## Calculated geometry (isolated molecules, Å, at the energy minimum)

16
C5H6F3NS
C -0.927 -1.231 -1.645
H 0.167 -0.481 1.316
F 1.030 2.658 1.660
C 1.233 1.349 1.515
C -0.748 -2.126 -0.502
C -0.056 0.582 1.346
C -0.272 0.131 -1.419
H 0.795 0.035 -1.240
S -1.023 1.095 -0.085
F 1.882 0.921 2.603
H -0.496 -1.711 -2.525
H -0.669 0.776 2.224
H -0.402 0.732 -2.317
N -0.577 -2.806 0.417
F 2.058 1.185 0.472
H -1.995 -1.109 -1.819
SMILES: N#CCCSCC(F)(F)F

20
C6H11NOS
C 0.121 0.932 0.851
C 1.026 -0.953 2.248
H 0.882 -0.393 3.172
H 1.891 -1.607 2.389
H -1.711 -0.095 -3.129
H -0.803 0.363 0.778
S 0.290 1.930 -0.662
H 0.022 0.239 -3.100
H -1.979 1.238 -1.001
H -0.135 -2.114 1.196
H 1.486 -0.586 0.185
H -1.333 2.181 -2.336
N -0.485 -2.001 -0.964
O -0.157 -1.710 2.070
H 2.200 0.569 1.296
C -1.113 1.366 -1.648
H 0.013 1.626 1.685
C 1.295 -0.005 1.088
C -0.860 0.103 -2.475
C -0.648 -1.081 -1.643
SMILES: N#CCCSCCCO

15
C4H8N2S
S -0.743 -0.751 -1.209
N 1.084 0.175 2.283
C -1.355 0.589 -0.161
C 1.014 -0.280 -1.527
C -1.353 0.289 1.340
H -1.855 -0.659 1.531
H 1.044 0.809 -1.526
H -2.383 0.769 -0.469
C -0.002 0.215 1.886
H -0.785 1.494 -0.374
H 1.178 -0.619 -2.548
H -1.893 1.070 1.878
N 2.048 -0.799 -0.686
H 2.049 -1.809 -0.690
H 1.953 -0.492 0.272
SMILES: N#CCCSCN